# Conformers, computed (isolated molecules, atoms numbered as in the SMILES, hydrogens last, machine-learned potential, ±0.4 kJ/mol)

## C=C[C@@H](OC/C=C\C(F)(F)F)C(C)C

| conformer | shape | relative energy (kJ/mol) |
| --- | --- | --- |
| 1 | C1-C2-C3-O4 118°; C2-C3-O4-C5 -70°; C3-O4-C5-C6 -177°; O4-C5-C6-C7 -156°; C6-C7-C8-F9 -158° | 0.0 |
| 2 | C1-C2-C3-O4 124°; C2-C3-O4-C5 -75°; C3-O4-C5-C6 -77°; O4-C5-C6-C7 139°; C6-C7-C8-F9 171° | 0.5 |
| 3 | C1-C2-C3-O4 124°; C2-C3-O4-C5 -72°; C3-O4-C5-C6 -76°; O4-C5-C6-C7 141°; C6-C7-C8-F9 168° | 0.5 |
| 4 | C1-C2-C3-O4 125°; C2-C3-O4-C5 -70°; C3-O4-C5-C6 -179°; O4-C5-C6-C7 149°; C6-C7-C8-F9 -75° | 2.2 |
| 5 | C1-C2-C3-O4 127°; C2-C3-O4-C5 -68°; C3-O4-C5-C6 -178°; O4-C5-C6-C7 -155°; C6-C7-C8-F9 82° | 2.4 |

## C(=N\c1cccc2ccccc12)/[C@@H]1CCc2ocnc21

| conformer | shape | relative energy (kJ/mol) |
| --- | --- | --- |
| 1 | C1-N2-C3-C4 -49°; N2-C1-C13-C14 3° | 0.0 |
| 2 | C1-N2-C3-C4 52°; N2-C1-C13-C14 5° | 0.7 |
| 3 | C1-N2-C3-C4 51°; N2-C1-C13-C14 -123° | 3.8 |

## CC(C)c1cccc(S)n1

| conformer | shape | relative energy (kJ/mol) |
| --- | --- | --- |
| 1 | C1-C2-C4-C5 -118°; C7-C8-S9-H21 -180° | 0.0 |
| 2 | C1-C2-C4-C5 -116°; C7-C8-S9-H21 0° | 3.5 |
| 3 | C1-C2-C4-C5 62°; C7-C8-S9-H21 180° | 3.9 |
| 4 | C1-C2-C4-C5 62°; C7-C8-S9-H21 0° | 7.6 |